Deprotonation enthalpies of CC(C)(C)CCc1cccc(C(=O)O)c1 (computed, gas phase, 298.15 K, ±3 kJ/mol):

ion formed,atom,deprotonation enthalpy (kJ/mol)
CC(C)(C)CCc1cccc(C(=O)[O-])c1,O,1424